Computed conformers (gas phase, atoms numbered as in the SMILES, hydrogens last, machine-learned potential, ±0.4 kJ/mol)

N[C@]12C[C@H]3C[C@@H](C=O)CC[C@H]3[C@H]1CCCN2:

conformer,shape,relative energy (kJ/mol)
1,H17-N1-C2-C3 -59°; C5-C6-C7-O8 3°,0.00
2,H17-N1-C2-C3 -60°; C5-C6-C7-O8 121°,0.08
3,H17-N1-C2-C3 53°; C5-C6-C7-O8 120°,2.59
4,H17-N1-C2-C3 -71°; C5-C6-C7-O8 -105°,4.63
5,H17-N1-C2-C3 -60°; C5-C6-C7-O8 -107°,7.61

N[C@]12C[C@H]3OCCC[C@H]3[C@]1(C(F)(F)F)[C@H](Cl)CO2:

conformer,shape,relative energy (kJ/mol)
1,H19-N1-C2-C3 -68°; C9-C10-C11-F12 46°,0.00
2,H19-N1-C2-C3 -67°; C9-C10-C11-F12 -68°,4.56
3,H19-N1-C2-C3 25°; C9-C10-C11-F12 -72°,11.07

N[C@]12C[C@H]3OCCC[C@@H]3[C@@]1(C(F)(F)F)[C@@H](Cl)CO2:

conformer,shape,relative energy (kJ/mol)
1,H19-N1-C2-C3 -175°; C9-C10-C11-F12 -173°; C3 on C4 equatorial; C10 on C9 equatorial,0.00
2,H19-N1-C2-C3 47°; C9-C10-C11-F12 -54°; C3 on C4 equatorial; C10 on C9 equatorial,9.78
3,H19-N1-C2-C3 -59°; C9-C10-C11-F12 -53°; C3 on C4 equatorial; C10 on C9 equatorial,13.09
4,H19-N1-C2-C3 168°; C9-C10-C11-F12 -178°; C3 on C4 equatorial; C10 on C9 equatorial,24.87

N[C@]12C[C@@H]3OCCC[C@H]3[C@@]1(C(F)(F)F)[C@H](Cl)CO2:

conformer,shape,relative energy (kJ/mol)
1,H19-N1-C2-C3 -56°; C9-C10-C11-F12 60°; C3 on C4 equatorial; C10 on C9 equatorial,0.00
2,H19-N1-C2-C3 56°; C9-C10-C11-F12 175°; C3 on C4 equatorial; C10 on C9 equatorial,3.00
3,H19-N1-C2-C3 -175°; C9-C10-C11-F12 -175°; C3 on C4 equatorial; C10 on C9 equatorial,9.28
4,H19-N1-C2-C3 55°; C9-C10-C11-F12 -56°; C3 on C4 equatorial; C10 on C9 equatorial,16.00
5,H19-N1-C2-C3 -57°; C9-C10-C11-F12 180°,23.54

N[C@]12CC[C@H](C(F)F)[C@H]1O2:

conformer,shape,relative energy (kJ/mol)
1,H11-N1-C2-C3 -60°; C4-C5-C6-F7 66°,0.00
2,H11-N1-C2-C3 178°; C4-C5-C6-F7 -59°,0.86
3,H11-N1-C2-C3 177°; C4-C5-C6-F7 -176°,8.14
4,H11-N1-C2-C3 76°; C4-C5-C6-F7 -176°,12.01

N[C@]12CC[C@@H](C(F)F)[C@H]1O2:

conformer,shape,relative energy (kJ/mol)
1,H11-N1-C2-C3 180°; C4-C5-C6-F7 -179°,0.00
2,H11-N1-C2-C3 176°; C4-C5-C6-F7 -60°,9.84
3,H11-N1-C2-C3 180°; C4-C5-C6-F7 62°,9.97
4,H11-N1-C2-C3 -178°; C4-C5-C6-F7 -62°,10.14